**Bond strengths (calculated, isolated molecules, 298.15 K, from a machine-learned potential, ±0.5 kcal/mol)**

ClPCBr:

bond: radicals formed | bond dissociation enthalpy (kcal/mol)
Cl-P: [Cl] (chlorine atom) + [PH]CBr | 82.0
C-P: [PH]Cl + [CH2]Br | 69.1
C-Br: [CH2]PCl + [Br] (bromine atom) | 66.1
P-H: Cl[P]CBr + [H] (hydrogen atom) | 77.1
C-H: ClP[CH]Br + [H] (hydrogen atom) | 96.3

CCCC#CCBr:

C-C: [CH3] (methyl radical) + [CH2]CC#CCBr | 91.0
C-C: [CH2]C (ethyl radical) + [CH2]C#CCBr | 77.9
C-C: [CH2]CC + [C]#CCBr | 126.3
C-C: [C]#CCCC + [CH2]Br | 122.0
C-Br: [CH2]C#CCCC + [Br] (bromine atom) | 57.2
C-H: [CH2]CCC#CCBr + [H] (hydrogen atom) | 101.9
C-H: C[CH]CC#CCBr + [H] (hydrogen atom) | 100.0
C-H: CC[CH]C#CCBr + [H] (hydrogen atom) | 88.6
C-H: CCCC#C[CH]Br + [H] (hydrogen atom) | 88.1

C=CCB(C)C:

C-C: [CH]=C (vinyl radical) + [CH2]B(C)C | 93.9
C-B: [CH2]C=C (allyl radical) + C[B]C | 87.5
C-B: C=CC[B]C + [CH3] (methyl radical) | 103.9
C-H: [CH]=CCB(C)C + [H] (hydrogen atom) | 111.1
C-H: C=[C]CB(C)C + [H] (hydrogen atom) | 106.9
C-H: C=C[CH]B(C)C + [H] (hydrogen atom) | 80.6
C-H: [CH2]B(C)CC=C + [H] (hydrogen atom) | 96.3

O=C(OCCCO)OCB(O)O:

C-O: O=[C]OCB(O)O + [O]CCCO | 103.1
C-O: [O]C(=O)OCB(O)O + [CH2]CCO | 90.5
C-C: [CH2]OC(=O)OCB(O)O + [CH2]CO | 90.6
C-C: [CH2]COC(=O)OCB(O)O + [CH2]O | 87.7
C-O: [CH2]CCOC(=O)OCB(O)O + [OH] (hydroxyl radical) | 94.4
C-O: O=[C]OCCCO + [O]CB(O)O | 98.0
C-O: [O]C(=O)OCCCO + [CH2]B(O)O | 83.0
C-B: [CH2]OC(=O)OCCCO + O[B]O | 100.6
B-O: O=C(OC[B]O)OCCCO + [OH] (hydroxyl radical) | 150.1
C-H: O=C(O[CH]CCO)OCB(O)O + [H] (hydrogen atom) | 99.4
C-H: O=C(OC[CH]CO)OCB(O)O + [H] (hydrogen atom) | 100.4
C-H: O=C(OCC[CH]O)OCB(O)O + [H] (hydrogen atom) | 94.6
O-H: [O]CCCOC(=O)OCB(O)O + [H] (hydrogen atom) | 106.2
C-H: O=C(O[CH]B(O)O)OCCCO + [H] (hydrogen atom) | 92.4
O-H: [O]B(O)COC(=O)OCCCO + [H] (hydrogen atom) | 116.8

C#Cc1ccc(C(C)(C)C)cn1:

C-C: [C]#C + CC(C)(C)c1cc[c]nc1 | 133.3
C-C: C#Cc1cc[c]cn1 + C[C](C)C (tert-butyl radical) | 99.7
C-C: C#Cc1ccc([C](C)C)cn1 + [CH3] (methyl radical) | 75.0
C-H: [C]#Cc1ccc(C(C)(C)C)cn1 + [H] (hydrogen atom) | 131.7
C-H: C#Cc1[c]cc(C(C)(C)C)cn1 + [H] (hydrogen atom) | 113.4
C-H: C#Cc1c[c]c(C(C)(C)C)cn1 + [H] (hydrogen atom) | 111.1
C-H: C#Cc1ccc(C([CH2])(C)C)cn1 + [H] (hydrogen atom) | 102.5
C-H: C#Cc1ccc(C(C)(C)C)[c]n1 + [H] (hydrogen atom) | 105.4

N#CCNC(=O)CCN:

C-C: [C]#N + [CH2]NC(=O)CCN | 110.7
C-N: [CH2]C#N + [NH]C(=O)CCN | 87.4
C-N: N#CC[NH] + NCC[C]=O | 99.2
C-C: N#CCN[C]=O + [CH2]CN | 93.2
C-C: [CH2]C(=O)NCC#N + [CH2]N | 82.7
C-N: [CH2]CC(=O)NCC#N + [NH2] (amino radical) | 89.1
C-H: N#C[CH]NC(=O)CCN + [H] (hydrogen atom) | 83.7
N-H: N#CC[N]C(=O)CCN + [H] (hydrogen atom) | 110.7
C-H: N#CCNC(=O)[CH]CN + [H] (hydrogen atom) | 96.4
C-H: N#CCNC(=O)C[CH]N + [H] (hydrogen atom) | 92.8
N-H: N#CCNC(=O)CC[NH] + [H] (hydrogen atom) | 100.6